Calculated bond dissociation enthalpy by substituent (gas phase, 298.15 K, ±0.6 kcal/mol):

substituent	molecule	product	bond dissociation enthalpy (kcal/mol)
4-nitrophenyl	O=[N+]([O-])c1ccc(C2C=CC=C2)cc1	O=[N+]([O-])c1ccc(C2C=[C]C=C2)cc1 + [H]	115.7
2-thienyl	C1=CC(c2cccs2)C=C1	[C]1=CC(c2cccs2)C=C1 + [H]	115.5
trifluoromethyl	FC(F)(F)C1C=CC=C1	FC(F)(F)C1C=[C]C=C1 + [H]	116.2
4-cyanophenyl	N#Cc1ccc(C2C=CC=C2)cc1	N#Cc1ccc(C2C=[C]C=C2)cc1 + [H]	115.7
chloro	ClC1C=CC=C1	ClC1C=[C]C=C1 + [H]	115.8